**Deprotonation enthalpies, computed (isolated molecules, 298.15 K, from a machine-learned potential, ±0.6 kcal/mol)**

OCCC1CCCOC1

ion formed: atom; deprotonation enthalpy (kcal/mol)
- [O-]CCC1CCCOC1: O; 371.6

C#CSc1cncnc1SC

- [C-]#CSc1cncnc1SC: C; 363.3

CC(=O)Nc1ccc(C(F)(F)F)nn1

- CC(=O)[N-]c1ccc(C(F)(F)F)nn1: N; 337.1
- [CH2-]C(=O)Nc1ccc(C(F)(F)F)nn1: C; 352.7

O=C(CCl)CCc1ccccc1

- O=C([CH-]Cc1ccccc1)CCl: C; 351.4
- O=C([CH-]Cl)CCc1ccccc1: C; 351.7

CCc1cc(P(C)C)ccc1C(=O)Nc1ccc(F)nn1

- CCc1cc(P(C)C)ccc1C(=O)[N-]c1ccc(F)nn1: N; 335.6

CCOC(=O)NCSC

- CCOC(=O)[N-]CSC: N; 354.3

COc1cc(NC(C)=O)nc(C(F)F)c1C

- COc1cc([N-]C(C)=O)nc(C(F)F)c1C: N; 345.3
- [CH2-]C(=O)Nc1cc(OC)c(C)c(C(F)F)n1: C; 360.3

CC(=O)c1ncc(C(F)(F)F)cn1

- [CH2-]C(=O)c1ncc(C(F)(F)F)cn1: C; 355.2

CC(C)(C)C(CCO)C(=O)NCF

- CC(C)(C)C(CCO)C(=O)[N-]CF: N; 344.6
- CC(C)(C)[C-](CCO)C(=O)NCF: C; 363.6